Geometry, computed (isolated molecules, Å, at the energy minimum):

O=[N+]([O-])c1ccc([C@H]2C[C@@H]2c2cccs2)cc1, C13H11NO2S

Rotational constants (GHz): 1.381, 0.158, 0.151

28
O=[N+]([O-])c1ccc([C@H]2C[C@@H]2c2cccs2)cc1
H -0.0758 2.5694 -3.4322
H 1.7699 -1.4614 -0.3681
C 1.6212 -2.3404 1.5652
H -0.3180 1.6388 0.3500
O 0.8893 -3.0963 4.9533
H 2.1532 0.6110 -1.1934
H -4.3791 2.0464 -3.2082
C 0.0701 -0.1341 2.2481
N 1.3703 -3.2391 3.8384
H -0.5321 0.7242 2.5129
C 0.3233 -1.1097 3.2017
C -3.3252 1.9236 -3.0267
O 2.0633 -4.1864 3.4956
C -2.2873 2.6092 -3.5875
C -1.1224 1.1547 -2.1921
H 2.2206 -3.2045 1.3268
S -2.7730 0.7452 -1.9135
C 1.0963 -2.2010 2.8413
H 0.0521 -0.6118 -1.6956
H 1.2983 2.2066 -1.4165
C -1.0232 2.1660 -3.1076
C 0.5788 -0.2395 0.9512
C 1.2272 1.1644 -1.1453
C -0.0411 0.4453 -1.4784
C 0.2665 0.8153 -0.0370
H -0.0644 -1.0366 4.2052
H -2.4177 3.3954 -4.3144
C 1.3588 -1.3547 0.6268

OB(O)[C@H]1C[C@H]1C(F)F, C4H7BF2O2

Rotational constants (GHz): 2.608, 1.039, 0.922

16
OB(O)[C@H]1C[C@H]1C(F)F
F 0.8481 -2.1925 1.8922
C 0.8338 -0.9959 1.2398
O 0.3069 2.5222 -1.1173
H -1.2369 -0.6660 1.7263
B 0.2991 1.1706 -0.9201
H -2.1268 -1.3743 -0.4970
F 1.3448 -0.0776 2.1108
H 1.9788 1.0202 -1.8706
C -0.8413 0.4272 -0.1655
H -1.7273 1.0066 0.0621
O 1.3380 0.4532 -1.4362
C -0.5650 -0.6418 0.8800
C -1.1026 -1.0408 -0.4473
H 1.5052 -1.0613 0.3880
H -0.4220 -1.5224 -1.1343
H -0.4328 2.9726 -0.7110